Effects of one substituent (calculated, gas phase, 298.15 K, ±2 kJ/mol):

Bond dissociation enthalpy

substituent      molecule                      product                               bond dissociation enthalpy (kJ/mol)
mercapto         NC(=O)c1ccc(S)nn1             NC(=O)c1[c]cc(S)nn1 + [H]             480
ethynyl          C#Cc1ccc(C(N)=O)nn1           C#Cc1c[c]c(C(N)=O)nn1 + [H]           480
cyclopropyl      NC(=O)c1ccc(C2CC2)nn1         NC(=O)c1[c]cc(C2CC2)nn1 + [H]         478
methyl           Cc1ccc(C(N)=O)nn1             Cc1c[c]c(C(N)=O)nn1 + [H]             478
methylthio       CSc1ccc(C(N)=O)nn1            CSc1c[c]c(C(N)=O)nn1 + [H]            479
acetamido        CC(=O)Nc1ccc(C(N)=O)nn1       CC(=O)Nc1c[c]c(C(N)=O)nn1 + [H]       480
trifluoromethyl  NC(=O)c1ccc(C(F)(F)F)nn1      NC(=O)c1[c]cc(C(F)(F)F)nn1 + [H]      483
carboxy          NC(=O)c1ccc(C(=O)O)nn1        NC(=O)c1[c]cc(C(=O)O)nn1 + [H]        483
methylsulfonyl   CS(=O)(=O)c1ccc(C(N)=O)nn1    CS(=O)(=O)c1c[c]c(C(N)=O)nn1 + [H]    482
acetoxy          CC(=O)Oc1ccc(C(N)=O)nn1       CC(=O)Oc1c[c]c(C(N)=O)nn1 + [H]       481
ethyl            CCc1ccc(C(N)=O)nn1            CCc1c[c]c(C(N)=O)nn1 + [H]            478
nitro            NC(=O)c1ccc([N+](=O)[O-])nn1  NC(=O)c1[c]cc([N+](=O)[O-])nn1 + [H]  484
benzyl           NC(=O)c1ccc(Cc2ccccc2)nn1     NC(=O)c1[c]cc(Cc2ccccc2)nn1 + [H]     478
hydroxy          NC(=O)c1ccc(O)nn1             NC(=O)c1[c]cc(O)nn1 + [H]             481
isopropyl        CC(C)c1ccc(C(N)=O)nn1         CC(C)c1c[c]c(C(N)=O)nn1 + [H]         477
acetyl           CC(=O)c1ccc(C(N)=O)nn1        CC(=O)c1c[c]c(C(N)=O)nn1 + [H]        480
H                NC(=O)c1cccnn1                NC(=O)c1[c]ccnn1 + [H]                479
methoxy          COc1ccc(C(N)=O)nn1            COc1c[c]c(C(N)=O)nn1 + [H]            480
phenyl           NC(=O)c1ccc(-c2ccccc2)nn1     NC(=O)c1[c]cc(-c2ccccc2)nn1 + [H]     478
fluoro           NC(=O)c1ccc(F)nn1             NC(=O)c1[c]cc(F)nn1 + [H]             482
cyano            N#Cc1ccc(C(N)=O)nn1           N#Cc1c[c]c(C(N)=O)nn1 + [H]           483
hydroxymethyl    NC(=O)c1ccc(CO)nn1            NC(=O)c1[c]cc(CO)nn1 + [H]            481
dimethylamino    CN(C)c1ccc(C(N)=O)nn1         CN(C)c1c[c]c(C(N)=O)nn1 + [H]         477
bromo            NC(=O)c1ccc(Br)nn1            NC(=O)c1[c]cc(Br)nn1 + [H]            480
chloro           NC(=O)c1ccc(Cl)nn1            NC(=O)c1[c]cc(Cl)nn1 + [H]            481
vinyl            C=Cc1ccc(C(N)=O)nn1           C=Cc1c[c]c(C(N)=O)nn1 + [H]           479
amino            NC(=O)c1ccc(N)nn1             NC(=O)c1[c]cc(N)nn1 + [H]             479
formyl           NC(=O)c1ccc(C=O)nn1           NC(=O)c1[c]cc(C=O)nn1 + [H]           481
tert-butyl       CC(C)(C)c1ccc(C(N)=O)nn1      CC(C)(C)c1c[c]c(C(N)=O)nn1 + [H]      477
methoxycarbonyl  COC(=O)c1ccc(C(N)=O)nn1       COC(=O)c1c[c]c(C(N)=O)nn1 + [H]       480
carbamoyl        NC(=O)c1ccc(C(N)=O)nn1        NC(=O)c1[c]cc(C(N)=O)nn1 + [H]        481
aminomethyl      NCc1ccc(C(N)=O)nn1            NCc1c[c]c(C(N)=O)nn1 + [H]            478

substituent      molecule           product                     bond dissociation enthalpy (kJ/mol)
cyano            N#CCSCCl           N#CC[S] + [CH2]Cl           307
carboxy          O=C(O)CSCCl        O=C(O)C[S] + [CH2]Cl        305
isopropyl        CC(C)CSCCl         CC(C)C[S] + [CH2]Cl         298
cyclopropyl      ClCSCC1CC1         [CH2]Cl + [S]CC1CC1         303
methoxy          COCSCCl            COC[S] + [CH2]Cl            301
aminomethyl      NCCSCCl            NCC[S] + [CH2]Cl            298
methylthio       CSCSCCl            CSC[S] + [CH2]Cl            303
chloro           ClCSCCl            [CH2]Cl + [S]CCl            305
dimethylamino    CN(C)CSCCl         CN(C)C[S] + [CH2]Cl         298
ethynyl          C#CCSCCl           C#CC[S] + [CH2]Cl           307
fluoro           FCSCCl             FC[S] + [CH2]Cl             298
tert-butyl       CC(C)(C)CSCCl      CC(C)(C)C[S] + [CH2]Cl      295
phenyl           ClCSCc1ccccc1      [CH2]Cl + [S]Cc1ccccc1      309
methylsulfonyl   CS(=O)(=O)CSCCl    CS(=O)(=O)C[S] + [CH2]Cl    309
trifluoromethyl  FC(F)(F)CSCCl      FC(F)(F)C[S] + [CH2]Cl      302
nitro            O=[N+]([O-])CSCCl  O=[N+]([O-])C[S] + [CH2]Cl  305
bromo            ClCSCBr            [CH2]Cl + [S]CBr            306
benzyl           ClCSCCc1ccccc1     [CH2]Cl + [S]CCc1ccccc1     303
acetyl           CC(=O)CSCCl        CC(=O)C[S] + [CH2]Cl        304
mercapto         SCSCCl             [S]CS + [CH2]Cl             303
acetoxy          CC(=O)OCSCCl       CC(=O)OC[S] + [CH2]Cl       298
formyl           O=CCSCCl           O=CC[S] + [CH2]Cl           302
carbamoyl        NC(=O)CSCCl        NC(=O)C[S] + [CH2]Cl        296
methyl           CCSCCl             CC[S] + [CH2]Cl             299
amino            NCSCCl             NC[S] + [CH2]Cl             300
methoxycarbonyl  COC(=O)CSCCl       COC(=O)C[S] + [CH2]Cl       305
vinyl            C=CCSCCl           C=CC[S] + [CH2]Cl           308
hydroxymethyl    OCCSCCl            OCC[S] + [CH2]Cl            297
acetamido        CC(=O)NCSCCl       CC(=O)NC[S] + [CH2]Cl       306
ethyl            CCCSCCl            CCC[S] + [CH2]Cl            299
H                CSCCl              C[S] + [CH2]Cl              296
hydroxy          OCSCCl             OC[S] + [CH2]Cl             301

Deprotonation enthalpy

substituent      molecule                          product                           deprotonation enthalpy (kJ/mol)
acetoxy          COc1cc2cccc(OC(C)=O)c2[nH]1       COc1cc2cccc(OC(C)=O)c2[n-]1       1416
formyl           COc1cc2cccc(C=O)c2[nH]1           COc1cc2cccc(C=O)c2[n-]1           1426
dimethylamino    COc1cc2cccc(N(C)C)c2[nH]1         COc1cc2cccc(N(C)C)c2[n-]1         1445
trifluoromethyl  COc1cc2cccc(C(F)(F)F)c2[nH]1      COc1cc2cccc(C(F)(F)F)c2[n-]1      1421
tert-butyl       COc1cc2cccc(C(C)(C)C)c2[nH]1      COc1cc2cccc(C(C)(C)C)c2[n-]1      1430
cyano            COc1cc2cccc(C#N)c2[nH]1           COc1cc2cccc(C#N)c2[n-]1           1400
methylthio       COc1cc2cccc(SC)c2[nH]1            COc1cc2cccc(SC)c2[n-]1            1429
amino            COc1cc2cccc(N)c2[nH]1             COc1cc2cccc(N)c2[n-]1             1435
ethynyl          C#Cc1cccc2cc(OC)[nH]c12           C#Cc1cccc2cc(OC)[n-]c12           1434
hydroxymethyl    COc1cc2cccc(CO)c2[nH]1            COc1cc2cccc(CO)c2[n-]1            1417
cyclopropyl      COc1cc2cccc(C3CC3)c2[nH]1         COc1cc2cccc(C3CC3)c2[n-]1         1443
carbamoyl        COc1cc2cccc(C(N)=O)c2[nH]1        COc1cc2cccc(C(N)=O)c2[n-]1        1402
methoxy          COc1cc2cccc(OC)c2[nH]1            COc1cc2cccc(OC)c2[n-]1            1445
benzyl           COc1cc2cccc(Cc3ccccc3)c2[nH]1     COc1cc2cccc(Cc3ccccc3)c2[n-]1     1433
methoxycarbonyl  COC(=O)c1cccc2cc(OC)[nH]c12       COC(=O)c1cccc2cc(OC)[n-]c12       1450
H                COc1cc2ccccc2[nH]1                COc1cc2ccccc2[n-]1                1444
chloro           COc1cc2cccc(Cl)c2[nH]1            COc1cc2cccc(Cl)c2[n-]1            1426
carboxy          COc1cc2cccc(C(=O)O)c2[nH]1        COc1cc2cccc(C(=O)O)c2[n-]1        1390
nitro            COc1cc2cccc([N+](=O)[O-])c2[nH]1  COc1cc2cccc([N+](=O)[O-])c2[n-]1  1420
phenyl           COc1cc2cccc(-c3ccccc3)c2[nH]1     COc1cc2cccc(-c3ccccc3)c2[n-]1     1430
ethyl            CCc1cccc2cc(OC)[nH]c12            CCc1cccc2cc(OC)[n-]c12            1439
hydroxy          COc1cc2cccc(O)c2[nH]1             COc1cc2cccc(O)c2[n-]1             1420
acetyl           COc1cc2cccc(C(C)=O)c2[nH]1        COc1cc2cccc(C(C)=O)c2[n-]1        1430
acetamido        COc1cc2cccc(NC(C)=O)c2[nH]1       COc1cc2cccc(NC(C)=O)c2[n-]1       1416
fluoro           COc1cc2cccc(F)c2[nH]1             COc1cc2cccc(F)c2[n-]1             1430
mercapto         COc1cc2cccc(S)c2[nH]1             COc1cc2cccc(S)c2[n-]1             1419
isopropyl        COc1cc2cccc(C(C)C)c2[nH]1         COc1cc2cccc(C(C)C)c2[n-]1         1434
vinyl            C=Cc1cccc2cc(OC)[nH]c12           C=Cc1cccc2cc(OC)[n-]c12           1431
methylsulfonyl   COc1cc2cccc(S(C)(=O)=O)c2[nH]1    COc1cc2cccc(S(C)(=O)=O)c2[n-]1    1403
aminomethyl      COc1cc2cccc(CN)c2[nH]1            COc1cc2cccc(CN)c2[n-]1            1435
bromo            COc1cc2cccc(Br)c2[nH]1            COc1cc2cccc(Br)c2[n-]1            1424